**Bond lengths and angles of CS(=O)(=O)CC(=O)O/N=C\CCl (calculated, gas phase, atoms numbered as in the SMILES, hydrogens last)**

bond: length (Å)
C1-S2: 1.761
S2=O3: 1.430
S2=O4: 1.435
S2-C5: 1.791
C5-C6: 1.506
C6=O7: 1.196
C6-O8: 1.350
O8-N9: 1.435
N9=C10: 1.273
C10-C11: 1.497
C11-Cl12: 1.777

angle: value (degrees)
C1-S2-O3: 108.9
C1-S2-O4: 108.4
C1-S2-C5: 103.8
O3-S2-O4: 120.4
O3-S2-C5: 106.9
O4-S2-C5: 107.2
S2-C5-C6: 109.7
C5-C6-O7: 124.8
C5-C6-O8: 108.9
O7-C6-O8: 126.3
C6-O8-N9: 112.4
O8-N9-C10: 107.9
N9-C10-C11: 126.0
C10-C11-Cl12: 110.2